Geometry (calculated, gas phase, Å, at the energy minimum):

**Cc1cnnc2ncncc12, C7H6N4**

17
Cc1cnnc2ncncc12 C7H6N4
H 3.03 0.43 -0.82
H 2.13 1.63 0.12
N -2.58 -0.58 0.23
C -0.40 0.56 1.45
C -2.58 -0.04 1.42
C 0.96 -0.02 -0.59
H 1.71 -0.68 -2.48
C -1.39 -0.57 -0.42
H -3.52 -0.04 1.96
C 2.24 0.56 -0.08
H 0.45 1.01 1.96
N -0.28 -1.15 -2.34
N -1.54 0.54 2.08
N -1.39 -1.14 -1.66
H 2.55 0.07 0.84
C -0.24 0.01 0.15
C 0.86 -0.61 -1.83

Rotational constants (GHz): 1.982, 1.198, 0.750

**CS(=O)(=O)NC(=S)NB(O)O, C2H7BN2O4S2**

18
CS(=O)(=O)NC(=S)NB(O)O C2H7BN2O4S2
S 1.46 -0.12 -2.32
C 0.24 -1.76 1.77
H -0.15 -1.94 2.76
B -1.47 1.09 -1.62
N -0.43 0.79 -0.64
S 1.06 -0.20 1.84
O -2.60 1.60 -1.07
H -0.57 -1.69 1.05
H 0.96 -2.52 1.49
N 1.57 0.06 0.28
H -3.26 1.81 -1.73
O 2.25 -0.34 2.60
O -1.35 0.89 -2.94
H 2.49 -0.32 0.09
O 0.08 0.79 2.14
H -0.63 1.05 0.32
H -0.47 0.54 -3.17
C 0.79 0.27 -0.85

Rotational constants (GHz): 1.332, 0.543, 0.425